Calculated effects of one substituent (isolated molecules, 298.15 K, from a machine-learned potential, ±2 kJ/mol):

**Bond dissociation enthalpy**

substituent	molecule	product	bond dissociation enthalpy (kJ/mol)
vinyl	C=CCOC(=O)CC#N	C=CCOC(=O)[CH]C#N + [H]	379.9
hydroxy	N#CCC(=O)OCO	N#C[CH]C(=O)OCO + [H]	380.6
mercapto	N#CCC(=O)OCS	N#C[CH]C(=O)OCS + [H]	381.1
methoxycarbonyl	COC(=O)COC(=O)CC#N	COC(=O)COC(=O)[CH]C#N + [H]	381.9
acetyl	CC(=O)COC(=O)CC#N	CC(=O)COC(=O)[CH]C#N + [H]	382.1

substituent	molecule	product	bond dissociation enthalpy (kJ/mol)
amino	COC(=O)c1cccc(CN)c1	COC(=O)c1cccc([CH]N)c1 + [H]	335.6
chloro	COC(=O)c1cccc(CCl)c1	COC(=O)c1cccc([CH]Cl)c1 + [H]	361.9
propargyl	C#CCCc1cccc(C(=O)OC)c1	C#CC[CH]c1cccc(C(=O)OC)c1 + [H]	373.8
H	COC(=O)c1cccc(C)c1	[CH2]c1cccc(C(=O)OC)c1 + [H]	376.3
methoxymethyl	COCCc1cccc(C(=O)OC)c1	COC[CH]c1cccc(C(=O)OC)c1 + [H]	377.9

**Proton affinity**

substituent	molecule	product	proton affinity (kJ/mol)
bromo	CCCNC(=O)c1cccc(Br)c1	CCCNC(=[OH+])c1cccc(Br)c1	905.3
H	CCCNC(=O)c1ccccc1	CCCNC(=[OH+])c1ccccc1	918.4
cyclopropyl	CCCNC(=O)c1cccc(C2CC2)c1	CCCNC(=[OH+])c1cccc(C2CC2)c1	928.5
hydroxymethyl	CCCNC(=O)c1cccc(CO)c1	CCCNC(=[OH+])c1cccc(CO)c1	931.4
amino	CCCNC(=O)c1cccc(N)c1	CCCNC(=[OH+])c1cccc(N)c1	931.5